# Calculated geometry and vibrations (gas phase, Å, at the energy minimum)

## c1cn(CN2CCCSC2)cn1, C8H13N3S

25
c1cn(CN2CCCSC2)cn1 C8H13N3S
C 2.5722 -0.3473 1.2770
H 4.2930 0.5645 2.2978
H -2.1971 0.8649 -2.6579
N 0.2086 -0.3560 -0.6349
H 0.2066 1.1942 2.8279
H 2.9097 -1.0395 0.5280
C 1.1556 0.8263 2.4745
N 2.3372 1.1975 2.9054
H 0.3039 1.2349 -1.9463
C -2.1834 -0.8179 -1.3014
C 0.1290 -0.6923 0.7715
C -2.4721 0.6417 -1.6243
N 1.2347 -0.1128 1.4920
H -0.4095 -0.9821 -2.5013
C 3.2314 0.4640 2.1580
H -0.7825 -0.3249 1.2558
S -1.5623 1.7619 -0.5289
H -0.5200 -2.2012 -1.2394
C -0.6985 -1.1482 -1.4603
H -3.5273 0.8771 -1.5003
H -2.7528 -1.4589 -1.9787
H 0.7998 1.6131 -0.2887
C 0.0849 1.0591 -0.8934
H 0.1578 -1.7791 0.8543
H -2.5189 -1.0389 -0.2865

Frequencies (harmonic, cm-1): 36, 52, 80, 149, 168, 261, 308, 338, 363, 416, 432, 470, 571, 634, 672, 677, 719, 742, 772, 825, 832, 847, 877, 886, 904, 915, 992, 1033, 1039, 1060, 1062, 1090, 1126, 1136, 1151, 1210, 1230, 1259, 1271, 1297, 1304, 1318, 1328, 1368, 1392, 1394, 1396, 1421, 1442, 1470, 1474, 1483, 1495, 1511, 1541, 1546, 3008, 3030, 3033, 3034, 3059, 3079, 3083, 3090, 3113, 3129, 3248, 3259, 3286
Zero-point energy: 558 kJ/mol
Entropy at 298.15 K (vibrations below 60 cm^-1 counted as 60): 430.5 J/(mol K)
Rotational constants (GHz): 1.907, 0.501, 0.443

## c1cn(CN[C@H]2CC[C@H]3CCCCC[C@H]32)nn1, C13H22N4

39
c1cn(CN[C@H]2CC[C@H]3CCCCC[C@H]32)nn1 C13H22N4
N 0.8916 0.8111 -2.7419
H -2.9858 -2.0518 0.7958
C 1.0364 -0.5803 0.6496
H -0.5658 -0.2875 -3.6833
C -0.7426 -1.1833 -1.1247
H -0.2910 0.7858 -0.3062
H -2.3310 0.1599 0.6172
H 1.2268 0.2557 3.4357
H 1.0919 -1.7980 -1.8210
H -0.7480 1.9772 1.8742
H -1.6112 -0.7228 -1.6108
C -1.5082 -0.4499 1.0045
H -0.7523 2.1387 -3.0049
H 1.5163 1.9342 3.0361
H -0.3279 -3.0474 -0.1605
C 0.2622 2.0027 -2.6782
C -1.2071 -2.4502 -0.4111
H -1.8415 -3.0628 -1.0484
N 0.2043 -1.4803 -2.1841
H 1.1284 3.8991 -1.9178
N 2.3351 2.1449 -1.9043
H 1.6483 1.4653 0.6720
C -0.3267 -0.2501 0.0383
H -1.5820 -2.5072 1.7355
H -0.7821 1.7065 3.6023
C -1.9037 -1.9427 0.8601
H 2.7197 0.4053 1.5478
H 1.7284 -0.8721 -0.1434
H -2.2471 0.0266 2.9480
H -0.7386 -0.8472 2.9709
C 1.0221 1.0257 2.6849
H 1.0947 -0.8634 -3.9301
C 1.6649 0.6185 1.3628
C 0.3849 -0.4946 -3.1942
C -1.2741 -0.0437 2.4565
H 0.9604 -1.4332 1.3318
C 1.1977 2.8505 -2.1404
N 2.1410 0.9068 -2.2723
C -0.4885 1.2540 2.6534

Frequencies (harmonic, cm-1): 10, 48, 69, 75, 101, 112, 145, 197, 237, 258, 271, 303, 314, 365, 371, 409, 466, 500, 521, 541, 580, 636, 644, 690, 709, 755, 776, 782, 801, 820, 849, 862, 870, 890, 913, 960, 961, 974, 977, 1008, 1010, 1035, 1041, 1047, 1068, 1080, 1087, 1104, 1129, 1132, 1140, 1159, 1181, 1211, 1215, 1222, 1231, 1242, 1254, 1263, 1284, 1290, 1300, 1306, 1309, 1323, 1328, 1342, 1357, 1370, 1373, 1379, 1394, 1396, 1399, 1406, 1414, 1425, 1477, 1484, 1488, 1492, 1494, 1496, 1500, 1507, 1515, 1520, 1526, 2998, 3005, 3010, 3013, 3018, 3019, 3030, 3043, 3051, 3054, 3058, 3062, 3066, 3068, 3076, 3078, 3091, 3112, 3140, 3271, 3290, 3559
Zero-point energy: 919 kJ/mol
Entropy at 298.15 K (vibrations below 60 cm^-1 counted as 60): 514.7 J/(mol K)
Rotational constants (GHz): 0.661, 0.410, 0.300

## c1cn(CN[C@H]2CC[C@@H]3CCCCC[C@H]32)nn1, C13H22N4

39
c1cn(CN[C@H]2CC[C@@H]3CCCCC[C@H]32)nn1 C13H22N4
H -0.3802 -1.1690 -0.7331
C 0.8261 0.0022 -3.1105
H -0.3636 -1.8130 -2.9816
C -1.8191 1.1927 0.2593
H 1.7391 0.8865 -1.3775
N 1.5944 -0.4764 3.3485
H 3.0653 0.7567 2.5830
C 0.5897 -0.5531 4.2461
H 1.8538 -0.8574 -1.4275
C 0.6232 -1.8544 4.6801
N 1.6254 -2.5014 4.0294
C -0.6038 1.3836 1.1553
H 0.0050 -2.3542 5.4025
C -1.7061 -0.1671 -3.4218
H -2.4419 2.0829 0.1774
C 1.9917 0.6322 2.4715
H 1.4844 1.5173 2.8490
H -0.8165 1.6708 -1.5659
H -0.8585 1.4474 2.2139
H -1.6291 0.7907 -3.9457
H 0.6089 1.0284 -3.4177
H -3.1182 0.6807 -2.0540
H 1.7179 -0.2902 -3.6671
H -0.2160 -1.1471 -4.5891
N 2.2083 -1.6595 3.2200
C 0.2719 0.1749 0.8164
H -2.4450 0.3831 0.6468
H -2.4839 -0.8697 -1.5407
C -2.2036 0.0835 -2.0014
H -0.0311 0.2887 4.4917
C -0.3547 -0.8735 -3.5416
H -0.0688 2.2953 0.8763
C -0.0235 -0.1372 -0.6843
H 2.2499 -0.3337 0.7409
C -1.2086 0.7712 -1.0762
C 1.1791 -0.0177 -1.6180
H -2.4634 -0.7468 -3.9535
H -0.0826 -0.6779 1.4101
N 1.6843 0.4304 1.0888

Frequencies (harmonic, cm-1): 26, 31, 40, 62, 123, 146, 163, 180, 213, 229, 279, 320, 352, 360, 382, 428, 460, 486, 506, 521, 563, 648, 667, 701, 724, 743, 782, 802, 823, 834, 859, 864, 870, 886, 919, 959, 964, 967, 987, 1009, 1027, 1037, 1047, 1050, 1078, 1086, 1090, 1108, 1130, 1136, 1140, 1154, 1172, 1197, 1212, 1219, 1238, 1242, 1246, 1265, 1289, 1296, 1300, 1316, 1325, 1330, 1349, 1356, 1356, 1371, 1376, 1388, 1392, 1392, 1399, 1404, 1406, 1414, 1482, 1486, 1491, 1493, 1498, 1499, 1501, 1506, 1512, 1519, 1524, 2967, 2997, 3007, 3014, 3017, 3022, 3026, 3027, 3032, 3035, 3052, 3064, 3070, 3073, 3084, 3086, 3090, 3097, 3148, 3273, 3291, 3530
Zero-point energy: 919 kJ/mol
Entropy at 298.15 K (vibrations below 60 cm^-1 counted as 60): 515.3 J/(mol K)
Rotational constants (GHz): 0.989, 0.236, 0.223

## c1cn(CO[C@@H]2CC[C@H](Sc3cnc4scnc4c3)CC2)cn1, C16H18N4OS2

41
c1cn(CO[C@@H]2CC[C@H](Sc3cnc4scnc4c3)CC2)cn1 C16H18N4OS2
C 2.1528 -1.3996 -0.8575
C -1.7398 -1.0923 1.5492
C -3.1581 0.7715 1.1329
H -4.9251 3.4340 0.7603
O 0.8454 0.3696 -1.9961
N -1.5109 0.8909 2.9231
H -0.2163 2.1208 0.1916
C 1.6831 1.4587 -1.7569
H 0.7625 -0.5926 0.5685
C -2.7753 -0.5302 0.8150
N 1.8291 1.7529 -0.3486
H 2.6852 1.3017 -2.1643
C 0.8063 2.0585 0.5205
H -1.4366 -2.7199 -1.6945
C 1.1595 -1.5702 0.2891
C 2.9708 1.7226 0.3922
N -4.1463 1.5137 0.5135
S -3.1403 3.0079 2.3944
N 2.7526 1.9855 1.6576
H 2.2196 -0.8359 -2.9361
H 2.9592 -0.7313 -0.5578
H -0.1223 -1.4927 -3.4340
H 0.9147 2.4101 2.6858
H -3.2731 -1.0787 0.0283
C 1.4773 -0.9093 -2.1330
C -4.2233 2.6768 1.0764
H 1.6630 -1.9755 1.1667
H -1.1304 -1.0482 -1.2331
S -1.1851 -2.7438 1.2409
H -0.3475 -0.7868 3.1642
C -0.6563 -2.0155 -1.4056
H 1.2216 2.3142 -2.2458
H 2.6174 -2.3613 -1.0950
C -2.4896 1.4126 2.1893
C -1.1495 -0.3444 2.5877
H 0.8113 -2.8319 -2.7694
H 3.9301 1.5127 -0.0517
H 0.3947 -3.4998 -0.2651
C 0.0104 -2.4848 -0.1178
C 1.3935 2.1931 1.7474
C 0.3653 -1.8628 -2.5321

Frequencies (harmonic, cm-1): 5, 28, 37, 50, 65, 80, 85, 138, 156, 188, 192, 222, 229, 266, 279, 303, 322, 334, 355, 395, 415, 432, 440, 454, 466, 522, 555, 561, 586, 631, 643, 664, 671, 688, 740, 742, 753, 755, 764, 790, 829, 840, 851, 856, 867, 885, 914, 920, 932, 940, 944, 948, 961, 1021, 1041, 1053, 1073, 1086, 1091, 1094, 1098, 1124, 1127, 1134, 1150, 1195, 1210, 1221, 1224, 1254, 1270, 1281, 1288, 1300, 1306, 1311, 1322, 1324, 1364, 1375, 1380, 1384, 1387, 1392, 1395, 1403, 1417, 1442, 1457, 1480, 1489, 1491, 1494, 1501, 1503, 1541, 1543, 1562, 1616, 2999, 3020, 3030, 3036, 3041, 3051, 3054, 3094, 3097, 3102, 3105, 3110, 3186, 3208, 3217, 3242, 3254, 3274
Zero-point energy: 861 kJ/mol
Entropy at 298.15 K (vibrations below 60 cm^-1 counted as 60): 601.9 J/(mol K)
Rotational constants (GHz): 0.307, 0.195, 0.155

## c1cnc([C@H](CS[C@H]2CC[C@H]3CCS[C@@H]3C2)Cn2cncn2)cn1, C17H23N5S2

47
c1cnc([C@H](CS[C@H]2CC[C@H]3CCS[C@@H]3C2)Cn2cncn2)cn1 C17H23N5S2
N -6.0024 -1.2132 -1.0147
C -4.7481 -1.5458 -0.7118
C 0.6747 1.8589 1.2616
C 1.9291 1.4300 0.5298
C 1.5235 -2.8817 -1.1504
H 2.0828 -3.7144 -0.7617
N 2.0976 -1.7139 -1.5388
H -1.2803 0.7502 -0.4127
C 0.1939 0.7080 2.1545
C -1.6546 -0.0743 0.1951
H 0.8996 2.7205 1.8975
S -0.3382 -0.7672 1.2238
H 3.2226 1.9626 2.1357
H 3.3929 -0.3216 3.1044
C -5.0679 0.6786 -2.1163
H -1.9191 -2.0735 -2.6547
C 1.3140 0.2539 3.0999
S 2.6318 2.6665 -0.5999
C -3.6524 -0.7752 -1.1000
H 1.5014 1.0737 3.7996
C 4.2650 0.8755 0.6109
H 1.0736 -0.0035 -2.3267
H 1.7069 0.5322 -0.0471
H 5.1847 0.7473 1.1830
C 2.6192 -0.0847 2.3717
H -4.6043 -2.4535 -0.1394
N -0.0748 -1.7208 -1.8049
C 4.3537 2.1102 -0.2905
C 1.0549 -1.0101 -1.9415
H -5.2098 1.5837 -2.6917
N 0.2104 -2.9377 -1.2907
C 3.0490 1.0851 1.4986
H -0.1088 2.1730 0.5715
H -0.6613 1.0397 2.7467
N -3.8147 0.3448 -1.8114
H 2.4840 -0.9695 1.7441
H 4.8372 1.8959 -1.2399
H 4.1088 -0.0185 0.0029
H -2.4366 0.3189 0.8464
C -1.4439 -1.3207 -2.0270
H -7.1643 0.1976 -1.9746
H -2.2618 -2.1100 -0.2061
H 0.9724 -0.5983 3.6892
C -6.1543 -0.0925 -1.7193
H -1.4315 -0.3753 -2.5672
C -2.2423 -1.1519 -0.7293
H 4.8875 2.9212 0.2011

Frequencies (harmonic, cm-1): 12, 25, 32, 46, 51, 59, 74, 81, 101, 110, 143, 150, 183, 199, 244, 248, 258, 266, 318, 345, 361, 367, 373, 415, 428, 460, 482, 504, 533, 548, 592, 615, 659, 671, 690, 694, 715, 764, 780, 790, 802, 834, 855, 859, 873, 874, 876, 892, 905, 906, 923, 950, 961, 970, 970, 978, 995, 997, 1020, 1035, 1048, 1058, 1074, 1078, 1087, 1105, 1112, 1133, 1153, 1159, 1164, 1168, 1169, 1193, 1195, 1216, 1231, 1236, 1238, 1258, 1272, 1276, 1285, 1297, 1309, 1311, 1318, 1326, 1334, 1345, 1358, 1365, 1366, 1373, 1380, 1386, 1401, 1403, 1405, 1443, 1484, 1485, 1491, 1493, 1495, 1496, 1501, 1507, 1508, 1552, 1580, 1624, 2986, 3023, 3026, 3031, 3036, 3039, 3046, 3062, 3068, 3069, 3076, 3078, 3083, 3088, 3094, 3094, 3128, 3129, 3176, 3178, 3196, 3246, 3270
Zero-point energy: 1031 kJ/mol
Entropy at 298.15 K (vibrations below 60 cm^-1 counted as 60): 649.6 J/(mol K)
Rotational constants (GHz): 0.373, 0.120, 0.114

## c1cnc(C[C@H]2CC[C@H]3CCCCN[C@H]3CC2)nn1, C15H24N4

43
c1cnc(C[C@H]2CC[C@H]3CCCCN[C@H]3CC2)nn1 C15H24N4
H 0.2404 -2.0938 3.1485
C 0.5976 0.4500 2.0078
C 1.6028 1.0044 1.0023
C -0.3140 2.1785 -2.8458
C 2.1989 2.0941 -1.1693
H 2.7321 3.7853 -2.3878
H 1.6797 -0.9388 -1.2262
C 0.1509 0.5396 -1.0395
C 0.6375 -0.9052 -0.9032
H -1.0575 -0.9438 3.5145
H -1.1844 -0.3699 1.1033
H 0.0840 -1.4924 -1.6396
H 2.1598 1.8055 1.4938
N -2.1456 -4.8529 2.0775
H -0.0535 -2.5215 0.3522
H -4.7669 -2.8409 1.5111
H 1.3460 4.0453 -1.3528
H 3.0111 2.3880 -0.5002
C 1.0446 1.5644 -0.3062
H -0.0641 1.2503 2.3507
H -0.9101 2.6616 -2.0594
C 0.4772 -1.5767 0.4811
H 0.4134 2.4221 -0.0475
N -1.2678 -3.9064 2.4078
C -3.3770 -4.4832 1.7565
N -2.8981 -2.1959 2.0906
C -3.7589 -3.1427 1.7659
H -4.0620 -5.2755 1.4918
H -0.8512 0.6178 -0.5969
H -0.5499 0.1563 -2.8912
N 0.0838 0.8221 -2.4726
C -0.6403 -1.5952 2.7441
H 1.4584 2.4866 -3.9626
C -0.2510 -0.7396 1.5308
H 1.1670 0.1288 2.8855
C 1.8225 3.3124 -2.0119
C -1.6628 -2.6303 2.4023
H 2.3416 0.2334 0.7653
H 0.5737 3.9712 -3.6286
H 1.4566 -1.8476 0.8836
H 2.5863 1.2963 -1.8070
C 0.9030 3.0248 -3.1919
H -0.9535 2.1135 -3.7270

Frequencies (harmonic, cm-1): 20, 29, 45, 74, 110, 133, 155, 184, 201, 209, 252, 284, 304, 314, 332, 367, 374, 380, 397, 424, 486, 496, 514, 551, 565, 607, 634, 671, 718, 754, 804, 823, 826, 840, 848, 854, 869, 888, 896, 924, 949, 956, 973, 993, 1003, 1018, 1028, 1056, 1065, 1068, 1070, 1087, 1100, 1104, 1117, 1126, 1132, 1163, 1167, 1187, 1214, 1219, 1230, 1250, 1254, 1277, 1288, 1289, 1303, 1317, 1326, 1334, 1338, 1342, 1357, 1366, 1381, 1386, 1390, 1397, 1404, 1405, 1408, 1412, 1415, 1422, 1450, 1476, 1481, 1484, 1486, 1490, 1491, 1494, 1497, 1510, 1518, 1573, 1598, 2956, 2968, 3001, 3010, 3011, 3023, 3025, 3026, 3029, 3034, 3046, 3047, 3060, 3061, 3064, 3069, 3069, 3075, 3080, 3084, 3110, 3175, 3206, 3541
Zero-point energy: 1008 kJ/mol
Entropy at 298.15 K (vibrations below 60 cm^-1 counted as 60): 544.2 J/(mol K)
Rotational constants (GHz): 0.907, 0.169, 0.156